Computed reaction energies (isolated molecules, 298.15 K, ±0.03 eV)

reaction                                                                      type                                           ΔH (eV)  Gibbs energy of reaction (eV)  log10 K
CC#CC1C=CC(NC(C)=O)C=C1 + hydrogen chloride, Cl → CC#CC1C=CC(NC(C)=O)C(Cl)C1  addition of hydrogen chloride to the C=C bond  -0.703   -0.217                         3.7